## Computed reaction thermochemistry (gas phase, 298.15 K, ±0.017 to 0.04 eV)

reaction: type; ΔH (eV); ΔG (eV); log10 K
C[Si](C)(C)OC=Cc1ccc(F)cc1 + C=CC=C → C[Si](C)(C)OC1CC=CCC1c1ccc(F)cc1: Diels-Alder reaction with 1,3-butadiene; -1.617; -0.945; 16.0
C[Si](C)(C)OC=Cc1ccc(F)cc1 + Cl → C[Si](C)(C)OC(Cl)Cc1ccc(F)cc1: addition of hydrogen chloride to the C=C bond; -0.627; -0.142; 2.4
C[Si](C)(C)OC=Cc1ccc(F)cc1 + O[N+](=O)[O-] → C[Si](C)(C)OC=Cc1ccc(F)cc1[N+](=O)[O-] + O: nitration of the aromatic ring with nitric acid; -1.114; -1.037; 17.5
C[Si](C)(C)OC=Cc1ccc(F)cc1 + O → C[Si](C)(C)OC(O)Cc1ccc(F)cc1: addition of water to the C=C bond; -0.619; -0.095; 1.6
C[Si](C)(C)OC=Cc1ccc(N)cc1 + ClCl → C[Si](C)(C)OC=Cc1ccc(N)cc1Cl + Cl: chlorination of the aromatic ring; -1.274; -1.238; 20.9
C[Si](C)(C)OC=Cc1ccc(N)cc1 + Cl → C[Si](C)(C)OC(Cl)Cc1ccc(N)cc1: addition of hydrogen chloride to the C=C bond; -0.654; -0.166; 2.8
C[Si](C)(C)OC=Cc1ccc(N)cc1 + O → C[Si](C)(C)OC(O)Cc1ccc(N)cc1: addition of water to the C=C bond; -0.638; -0.112; 1.9
C[Si](C)(C)OC=Cc1ccc(N)cc1 + Br → C[Si](C)(C)OCC(Br)c1ccc(N)cc1: addition of hydrogen bromide to the C=C bond; -0.556; -0.058; 1.0
C[Si](C)(C)OC=Cc1ccc([N+](=O)[O-])cc1 + Br → C[Si](C)(C)OC(Br)Cc1ccc([N+](=O)[O-])cc1: addition of hydrogen bromide to the C=C bond; -0.646; -0.151; 2.6
C[Si](C)(C)OC=Cc1ccc([N+](=O)[O-])cc1 + O[N+](=O)[O-] → C[Si](C)(C)OC=Cc1ccc([N+](=O)[O-])cc1[N+](=O)[O-] + O: nitration of the aromatic ring with nitric acid; -1.045; -0.968; 16.4
C[Si](C)(C)OC=Cc1ccc([N+](=O)[O-])cc1 + 3 [H][H] → C[Si](C)(C)OC=Cc1ccc(N)cc1 + 2 O: reduction of the nitro group with hydrogen; -4.671; -4.542; 76.8
C[Si](C)(C)OC=Cc1ccc([N+](=O)[O-])cc1 + O → C[Si](C)(C)OCC(O)c1ccc([N+](=O)[O-])cc1: addition of water to the C=C bond; -0.226; 0.301; -5.1
C[Si](C)(C)OC=Cc1ccco1 + C=CC=C → C[Si](C)(C)OC1CC=CCC1c1ccco1: Diels-Alder reaction with 1,3-butadiene; -1.602; -0.934; 15.8
C[Si](C)(C)OC=Cc1ccco1 + O → C[Si](C)(C)OC(O)Cc1ccco1: addition of water to the C=C bond; -0.562; -0.038; 0.7
C[Si](C)(C)OC=Cc1ccco1 + Br → C[Si](C)(C)OC(Br)Cc1ccco1: addition of hydrogen bromide to the C=C bond; -0.641; -0.158; 2.7
C[Si](C)(C)OC=Cc1ccco1 + ClCl → C[Si](C)(CCl)OC=Cc1ccco1 + Cl: chlorination of a saturated carbon; -1.042; -1.023; 17.3
C[Si](C)(C)OC=Cc1ccncc1 + BrBr → C[Si](C)(C)OC(Br)C(Br)c1ccncc1: addition of bromine to the C=C bond; -1.078; -0.553; 9.3
C[Si](C)(C)OC=Cc1ccncc1 + [H][H] → C[Si](C)(C)OCCc1ccncc1: hydrogenation of the C=C bond; -1.049; -0.649; 11.0
C[Si](C)(C)OC=Cc1ccncc1 + ClCl → C[Si](C)(C)OC=Cc1ccncc1Cl + Cl: chlorination of the aromatic ring; -1.243; -1.210; 20.5
C[Si](C)(C)OC=Cc1ccncc1 + C=CC=C → C[Si](C)(C)OC1CC=CCC1c1ccncc1: Diels-Alder reaction with 1,3-butadiene; -1.615; -0.945; 16.0
C#CCC=CP + Cl → C#CCC(Cl)CP: addition of hydrogen chloride to the C=C bond; -0.693; -0.223; 3.8
C#CCC=CP + C → C#CCC + C=CP: exchange of groups with methane; 0.207; 0.129; -2.2
C#CCC=CP + BrBr → C#CCC(Br)C(P)Br: addition of bromine to the C=C bond; -1.183; -0.664; 11.2
C#CCC=CP + Br → C#CCC(Br)CP: addition of hydrogen bromide to the C=C bond; -0.766; -0.285; 4.8
C=C(C)C=CP + BrBr → CC(Br)(C=CP)CBr: addition of bromine to the C=C bond; -1.069; -0.574; 9.7
C=C(C)C=CP + O → C=C(C)CC(O)P: addition of water to the C=C bond; -0.164; 0.329; -5.6
C=C(C)C=CP + Br → CC(C=CP)CBr: addition of hydrogen bromide to the C=C bond; -0.479; -0.039; 0.7
C=C(C)C=CP + C=CC=C → C=C(C)C1CC=CCC1P: Diels-Alder reaction with 1,3-butadiene; -1.508; -0.865; 14.6
CC#CC=CP + Cl → CC#CCC(P)Cl: addition of hydrogen chloride to the C=C bond; -0.438; 0.034; -0.6
CC#CC=CP + Cl → CC#CC(Cl)CP: addition of hydrogen chloride to the C=C bond; -0.438; 0.029; -0.5
CC#CC=CP + [H][H] → CC#CCCP: hydrogenation of the C=C bond; -1.131; -0.752; 12.7
CC#CC=CP + Br → CC#CCC(P)Br: addition of hydrogen bromide to the C=C bond; -0.539; -0.063; 1.1
CC(C)(C)C=CP + C=CC=C → CC(C)(C)C1CC=CCC1P: Diels-Alder reaction with 1,3-butadiene; -1.462; -0.774; 13.1
CC(C)(C)C=CP + C → C=CP + CC(C)(C)C: exchange of groups with methane; 0.194; 0.179; -3.0
CC(C)(C)C=CP + Br → CC(C)(C)C(Br)CP: addition of hydrogen bromide to the C=C bond; -0.707; -0.224; 3.8
CC(C)(C)C=CP + [H][H] → CC(C)(C)CCP: hydrogenation of the C=C bond; -1.242; -0.867; 14.7
CCC=CP + Br → CCCC(P)Br: addition of hydrogen bromide to the C=C bond; -0.685; -0.212; 3.6
CCC=CP + C=CC=C → CCC1CC=CCC1P: Diels-Alder reaction with 1,3-butadiene; -1.661; -0.995; 16.8
CCC=CP + [H][H] → CCCCP: hydrogenation of the C=C bond; -1.257; -0.876; 14.8
CCC=CP + Br → CCC(Br)CP: addition of hydrogen bromide to the C=C bond; -0.779; -0.288; 4.9
COCC=CP + Br → COCCC(P)Br: addition of hydrogen bromide to the C=C bond; -0.758; -0.276; 4.7
COCC=CP + ClCl → COC(Cl)C=CP + Cl: chlorination of a saturated carbon; -1.461; -1.442; 24.4
COCC=CP + Cl → COCC(Cl)CP: addition of hydrogen chloride to the C=C bond; -0.703; -0.222; 3.8
COCC=CP + Cl → COCCC(P)Cl: addition of hydrogen chloride to the C=C bond; -0.651; -0.177; 3.0
CP(C)C=CP + O → CP(C)C(O)CP: addition of water to the C=C bond; -0.330; 0.165; -2.8
CP(C)C=CP + Cl → CP(C)CC(P)Cl: addition of hydrogen chloride to the C=C bond; -0.553; -0.067; 1.1
CP(C)C=CP + [H][H] → CP(C)CCP: hydrogenation of the C=C bond; -1.244; -0.860; 14.5
CP(C)C=CP + Cl → CP(C)C(Cl)CP: addition of hydrogen chloride to the C=C bond; -0.619; -0.133; 2.3